Geometry (calculated, isolated molecules, Å, at the energy minimum)

17
C6H7F3O
C 0.3815 1.2243 -0.3697
C 0.1623 -2.4624 -0.1581
H -1.1949 -0.9860 0.7192
H 1.7923 -0.3207 0.2682
C 0.7557 -0.0313 0.3738
F -1.9718 1.0133 -0.2659
H 1.3169 1.7710 1.5653
F -1.1517 2.6691 -1.3699
H -0.6337 -3.1471 -0.4183
C -0.1568 -1.1983 0.4999
C 0.4877 1.2395 1.1273
H 1.1669 1.6986 -0.9387
F -1.0183 0.6750 -2.1676
C -0.9413 1.3896 -1.0360
H 1.0646 -2.5298 -0.7530
O 0.3809 -2.2929 1.2466
H -0.4403 1.2881 1.6771

Structure: FC(F)(F)[C@H]1C[C@H]1[C@H]1CO1

17
C6H7F3O
C -0.4264 0.6135 0.0452
F -0.0221 -2.1894 2.4850
H 1.3860 0.6695 1.3060
C 0.1621 1.0409 -2.4027
F -0.7425 -2.5379 0.4882
C -0.5841 -0.3166 1.2194
H 0.0180 1.6901 1.9513
C -0.0228 -1.6978 1.2377
C 0.3036 0.2353 -1.1916
H 0.9638 1.0602 -3.1290
H -1.5296 -0.2738 1.7387
C 0.3254 0.8718 1.3207
H -0.4862 1.9084 -2.3845
H 1.2179 -0.3294 -1.0633
H -1.2951 1.2300 -0.1414
F 1.2423 -1.7598 0.7968
O -0.5103 -0.2148 -2.2766

Structure: FC(F)(F)[C@H]1C[C@H]1[C@@H]1CO1

17
C6H7F3O
C 1.1855 -0.2317 -0.2634
C -0.1929 -2.4054 -0.0488
F 0.5877 -3.3087 0.5573
H -0.6605 3.5593 0.1916
F -0.0097 -2.5502 -1.3696
H -1.8937 1.3736 0.2624
H -0.6745 -0.1186 -1.4425
F -1.4611 -2.7525 0.2107
H 1.7087 -0.6967 -1.0840
C -0.1064 2.6330 0.1191
H -0.0238 -0.8862 1.4744
C -0.8145 1.3559 0.1565
H 0.8513 2.6800 -0.3835
C 0.1021 -1.0225 0.4104
O -0.1170 1.8316 1.3069
H 1.7694 0.4058 0.3823
C -0.2508 0.1333 -0.4798

Structure: FC(F)(F)[C@H]1C[C@@H]1[C@@H]1CO1

21
C6H10N2O3
C 0.0323 -0.9061 -1.2618
O -3.2426 0.6039 1.6331
H 0.2123 -0.8754 -2.3327
N -2.2668 1.0577 1.0551
H 0.0494 0.5131 2.3749
H 2.1986 -0.1098 1.1976
N 1.2675 -0.5362 -0.6013
H 3.2053 0.1104 -0.6761
C -1.1871 0.0938 0.6570
C 1.2264 -0.4457 0.8406
O -2.0997 2.2327 0.7681
O 2.4352 -0.1871 -2.5319
H -0.2300 -1.9308 -0.9820
C 0.1306 0.5171 1.2877
H -2.0312 -0.2807 -1.2923
H -1.5211 -0.8635 1.0528
C 2.3633 -0.1832 -1.3209
H 1.0422 -1.4387 1.2625
H 0.3687 1.5288 0.9608
H -0.8671 1.0505 -1.2307
C -1.0862 0.0491 -0.8607

Structure: O=CN1CCC([N+](=O)[O-])CC1

20
C5H11FO3
O 0.0117 -0.7996 1.4381
C 0.0499 -0.8880 0.0229
O -1.6106 1.3928 0.7901
H -1.2782 1.7242 -1.2351
H -0.9698 -0.8289 -0.3697
H 1.9547 -0.0118 -0.3841
H -0.2595 -2.8482 1.3039
H -0.6164 -0.0974 1.6411
C 0.5798 1.6119 -0.1400
O -0.1321 -3.2348 0.4278
H 0.7921 0.1305 -1.6944
F 1.9017 -2.3676 -0.0212
C -0.8727 2.0222 -0.2636
H 0.8754 1.7342 0.9029
C 0.5419 -2.2909 -0.2988
H -0.9608 3.1061 -0.1712
H 0.4312 -2.5270 -1.3558
H -2.5279 1.6623 0.7352
C 0.9093 0.1956 -0.6085
H 1.1804 2.3145 -0.7195

Structure: OCCC[C@H](O)[C@H](O)F

20
C5H11FO3
O 0.5737 1.6339 -0.4687
H 0.8582 -0.1083 1.4836
H -0.6779 -2.2212 -1.1774
H -0.8858 0.1017 -1.8891
C -0.2541 -1.4490 -0.5305
H -1.7529 0.8287 1.8157
O 1.9639 -0.5880 0.1124
C 1.2445 -1.4329 -0.7833
H -1.4586 1.8543 -0.3125
H -0.4378 -1.7642 0.4956
C -0.7350 0.9958 1.4655
H 1.4526 -1.1367 -1.8150
H 1.8200 0.3163 -0.2016
F -0.3865 2.2821 1.9257
C -0.6923 1.1178 -0.0548
O 0.0774 0.0721 2.0401
H 1.6437 -2.4346 -0.6372
H 0.7323 2.4267 0.0539
H -2.0755 -0.3428 -0.6888
C -1.0100 -0.1516 -0.8337

Structure: OCCC[C@H](O)[C@@H](O)F